Geometry (calculated, isolated molecules, Å, at the energy minimum)

25
C12H11NO
H -2.121 -0.055 3.478
H -0.359 0.245 -2.817
C -0.745 -1.550 0.912
H 1.147 -1.697 -1.996
H -0.140 -3.075 -0.487
H 2.128 -2.685 -0.145
C 1.323 2.401 -0.096
C 0.113 0.850 -2.053
H 0.393 -0.628 2.506
C -1.868 -0.580 2.575
N 1.589 -1.875 0.134
C -0.558 -0.875 2.073
H 1.800 3.003 0.665
C 1.448 1.016 -0.060
C 0.593 3.013 -1.109
C -2.741 -1.100 1.681
C 0.956 -1.249 -1.027
C -0.013 2.233 -2.089
H -0.581 2.702 -2.881
H 0.499 4.089 -1.137
C 0.164 -2.113 -0.091
O -2.076 -1.697 0.654
C 0.843 0.232 -1.038
H -3.813 -1.137 1.629
H 2.017 0.530 0.719
SMILES: c1ccc([C@H]2N[C@H]2c2ccco2)cc1

21
C8H11NO
H 0.808 -0.205 -0.473
N 2.145 -3.435 -0.195
H 1.117 2.730 -0.159
C -0.907 -1.248 0.232
C 0.376 -0.517 0.483
C 1.812 -2.534 0.447
H -1.450 -1.565 1.117
C -0.339 2.392 -1.633
H 0.948 -1.724 2.172
H -0.764 2.354 1.538
H 0.203 2.893 -2.422
C 1.388 -1.380 1.236
H -1.301 1.964 -1.882
C 0.147 2.309 -0.396
O 0.184 0.606 1.330
H -1.545 1.264 0.381
H -0.833 -1.198 -1.869
H -2.291 -2.065 -1.131
H 2.258 -0.772 1.479
C -0.582 1.647 0.731
C -1.372 -1.515 -0.985
SMILES: C=CCO[C@H](C=C)CC#N